Electron affinities of radicals, calculated (isolated molecules, 298.15 K, machine-learned potential, ±0.03 eV)

radical: anion | electron affinity (eV)
O=C(O)[C]1CCCCC1C1CC1: O=C(O)[C-]1CCCCC1C1CC1 | 1.734
CC(C)c1cccc(C=C[CH]C(=O)O)c1: CC(C)c1cccc(C=C[CH-]C(=O)O)c1 | 2.015
C=CC=C(C[O])C(=O)c1ccc(C(F)(F)F)cc1: C=CC=C(C[O-])C(=O)c1ccc(C(F)(F)F)cc1 | 2.817
[O]C(=O)C1CCCCC1C1CC1: O=C([O-])C1CCCCC1C1CC1 | 3.415
C[Si](C)(C)[N]C(=O)c1ncc(Cl)o1: C[Si](C)(C)[N-]C(=O)c1ncc(Cl)o1 | 3.444
CC(C)c1cccc(C=CCC([O])=O)c1: CC(C)c1cccc(C=CCC(=O)[O-])c1 | 3.742